Calculated conformers (isolated molecules, atoms numbered as in the SMILES, hydrogens last, ±0.1 kcal/mol):

CSc1ccccc1[C@@H](C)c1cccn1CCCc1ccn[nH]1

conformer	shape	ΔE (kcal/mol)
1	C1-S2-C3-C4 -2°; C7-C8-C9-C10 -87°; C8-C9-C11-C12 -114°; C14-N15-C16-C17 -72°; N15-C16-C17-C18 -61°	0.00
2	C1-S2-C3-C4 -79°; C7-C8-C9-C10 -23°; C8-C9-C11-C12 -27°; C14-N15-C16-C17 98°; N15-C16-C17-C18 -54°	0.26
3	C1-S2-C3-C4 -87°; C7-C8-C9-C10 -16°; C8-C9-C11-C12 128°; C14-N15-C16-C17 -82°; N15-C16-C17-C18 -178°	0.73
4	C1-S2-C3-C4 -83°; C7-C8-C9-C10 -20°; C8-C9-C11-C12 -51°; C14-N15-C16-C17 -69°; N15-C16-C17-C18 -65°	1.49
5	C1-S2-C3-C4 -68°; C7-C8-C9-C10 -35°; C8-C9-C11-C12 -22°; C14-N15-C16-C17 31°; N15-C16-C17-C18 57°	3.06

CSc1ccccc1[C@@H](CN)CO

conformer	shape	ΔE (kcal/mol)
1	C1-S2-C3-C4 -101°; C7-C8-C9-C10 -68°; C8-C9-C10-N11 -171°; C9-C10-N11-H24 68°; C8-C9-C12-O13 65°	0.00
2	C1-S2-C3-C4 93°; C7-C8-C9-C10 -36°; C8-C9-C10-N11 70°; C9-C10-N11-H24 51°; C8-C9-C12-O13 -61°; hydrogen bond N11-H···O13 2.21 Å	0.55
3	C1-S2-C3-C4 67°; C7-C8-C9-C10 -93°; C8-C9-C10-N11 59°; C9-C10-N11-H24 169°; C8-C9-C12-O13 167°	0.63
4	C1-S2-C3-C4 -78°; C7-C8-C9-C10 119°; C8-C9-C10-N11 -53°; C9-C10-N11-H24 53°; C8-C9-C12-O13 59°	1.07
5	C1-S2-C3-C4 78°; C7-C8-C9-C10 115°; C8-C9-C10-N11 -57°; C9-C10-N11-H24 -56°; C8-C9-C12-O13 54°	1.31

CSc1ccccc1[C@@](O)(C=O)[C@@H]1CNC[C@@H](OC(F)(F)F)C1

conformer	shape	ΔE (kcal/mol)
1	C1-S2-C3-C4 -76°; C7-C8-C9-O10 30°; C8-C9-O10-H31 78°; C8-C9-C11-O12 -73°; C8-C9-C13-C14 67°; C9 on C13 equatorial; O18 on C17 axial; hydrogen bond O10-H···O12 2.20 Å	0.00
2	C1-S2-C3-C4 89°; C7-C8-C9-O10 -160°; C8-C9-O10-H31 -44°; C8-C9-C11-O12 92°; C8-C9-C13-C14 180°; C9 on C13 equatorial; O18 on C17 axial	1.32
3	C1-S2-C3-C4 75°; C7-C8-C9-O10 104°; C8-C9-O10-H31 62°; C8-C9-C11-O12 49°; C8-C9-C13-C14 -64°; C9 on C13 equatorial; O18 on C17 axial	2.51
4	C1-S2-C3-C4 72°; C7-C8-C9-O10 -134°; C8-C9-O10-H31 -62°; C8-C9-C11-O12 98°; C8-C9-C13-C14 -51°; C9 on C13 equatorial; O18 on C17 axial	2.89
5	C1-S2-C3-C4 90°; C7-C8-C9-O10 -126°; C8-C9-O10-H31 116°; C8-C9-C11-O12 -119°; C8-C9-C13-C14 -52°; C9 on C13 axial; O18 on C17 equatorial; hydrogen bond O10-H···O12 1.92 Å	3.70

CSc1ccccc1[C@@](O)(C=O)[C@@H]1CNC[C@H](OC(F)(F)F)C1

conformer	shape	ΔE (kcal/mol)
1	C1-S2-C3-C4 -76°; C7-C8-C9-O10 30°; C8-C9-O10-H31 79°; C8-C9-C11-O12 -73°; C8-C9-C13-C14 66°; C9 on C13 equatorial; O18 on C17 equatorial; hydrogen bond O10-H···O12 2.19 Å	0.00
2	C1-S2-C3-C4 -79°; C7-C8-C9-O10 35°; C8-C9-O10-H31 83°; C8-C9-C11-O12 -80°; C8-C9-C13-C14 -59°; C9 on C13 equatorial; O18 on C17 equatorial; hydrogen bond O10-H···O12 2.15 Å	0.56
3	C1-S2-C3-C4 73°; C7-C8-C9-O10 124°; C8-C9-O10-H31 67°; C8-C9-C11-O12 43°; C8-C9-C13-C14 -167°; C9 on C13 equatorial; O18 on C17 equatorial	2.17
4	C1-S2-C3-C4 74°; C7-C8-C9-O10 104°; C8-C9-O10-H31 63°; C8-C9-C11-O12 49°; C8-C9-C13-C14 -64°; C9 on C13 equatorial; O18 on C17 equatorial	2.69
5	C1-S2-C3-C4 58°; C7-C8-C9-O10 6°; C8-C9-O10-H31 -134°; C8-C9-C11-O12 122°; C8-C9-C13-C14 172°; hydrogen bond O10-H···N15 1.88 Å	4.73

CSc1ccccc1[C@@](O)(C=O)[C@H]1CNC[C@@H](OC(F)(F)F)C1

conformer	shape	ΔE (kcal/mol)
1	C1-S2-C3-C4 73°; C7-C8-C9-O10 123°; C8-C9-O10-H31 68°; C8-C9-C11-O12 42°; C8-C9-C13-C14 72°; C9 on C13 equatorial; O18 on C17 equatorial	0.00
2	C1-S2-C3-C4 -82°; C7-C8-C9-O10 39°; C8-C9-O10-H31 88°; C8-C9-C11-O12 -85°; C8-C9-C13-C14 -179°; hydrogen bond O10-H···O12 2.08 Å	3.92
3	C1-S2-C3-C4 98°; C7-C8-C9-O10 -158°; C8-C9-O10-H31 -95°; C8-C9-C11-O12 95°; C8-C9-C13-C14 64°; hydrogen bond O10-H···N15 1.96 Å	5.19
4	C1-S2-C3-C4 59°; C7-C8-C9-O10 32°; C8-C9-O10-H31 -178°; C8-C9-C11-O12 155°; C8-C9-C13-C14 -64°; C9 on C13 equatorial; O18 on C17 equatorial	5.30
5	C1-S2-C3-C4 62°; C7-C8-C9-O10 39°; C8-C9-O10-H31 95°; C8-C9-C11-O12 -93°; C8-C9-C13-C14 -180°; hydrogen bond O10-H···O12 2.02 Å	6.51

CSc1ccccc1[C@@](O)(C=O)[C@H]1CNC[C@H](OC(F)(F)F)C1

conformer	shape	ΔE (kcal/mol)
1	C1-S2-C3-C4 90°; C7-C8-C9-O10 -122°; C8-C9-O10-H31 110°; C8-C9-C11-O12 -113°; C8-C9-C13-C14 -172°; C9 on C13 equatorial; O18 on C17 axial; hydrogen bond O10-H···O12 1.98 Å	0.00
2	C1-S2-C3-C4 74°; C7-C8-C9-O10 3°; C8-C9-O10-H31 113°; C8-C9-C11-O12 -115°; C8-C9-C13-C14 58°; hydrogen bond O10-H···O12 1.93 Å	0.60
3	C1-S2-C3-C4 76°; C7-C8-C9-O10 135°; C8-C9-O10-H31 73°; C8-C9-C11-O12 -117°; C8-C9-C13-C14 67°	1.09
4	C1-S2-C3-C4 75°; C7-C8-C9-O10 99°; C8-C9-O10-H31 60°; C8-C9-C11-O12 54°; C8-C9-C13-C14 178°	2.83
5	C1-S2-C3-C4 74°; C7-C8-C9-O10 1°; C8-C9-O10-H31 112°; C8-C9-C11-O12 -116°; C8-C9-C13-C14 64°; hydrogen bond O10-H···O12 1.94 Å	3.19